Calculated isomers (isolated molecules, 298.15 K)

**C11H12F2N2O4 (±3 kJ/mol)**

| isomer | enthalpy above the lowest of these (kJ/mol) |
| --- | --- |
| O=Cc1nc(C(=O)C(F)F)cn1[C@H](O)[C@@H]1CCOC1 | 81 |
| COC(=O)c1cc(N(C)C)c(C(F)(F)C(=O)O)cn1 | 0 |

**C13H16BN3O4 (±4 kJ/mol)**

| isomer | enthalpy above the lowest of these (kJ/mol) |
| --- | --- |
| COc1ncccc1C[C@H](OC)c1cc(B(O)O)ncn1 | 0 |
| COc1cc(CCc2nc3c([nH]2)NCO3)cc(B(O)O)c1 | 74 |

**C8H11NSi (±0.8 kJ/mol)**

| isomer | enthalpy above the lowest of these (kJ/mol) |
| --- | --- |
| [SiH3]C/C=C/c1ccncc1 | 0 |
| [SiH3]C/C=C\c1ccncc1 | 6 |

**C8H7N3O3S (±3 kJ/mol)**

| isomer | enthalpy above the lowest of these (kJ/mol) |
| --- | --- |
| CSc1cnc2nn(C(=O)O)cc2c1O | 0 |
| O=S(=O)(Nc1ccncc1)c1cnco1 | 136 |

**C9H12N2O3S (±3 kJ/mol)**

| isomer | enthalpy above the lowest of these (kJ/mol) |
| --- | --- |
| COC1(Cc2nnc(CC(=O)O)s2)CC1 | 24 |
| Cc1nncc2c1[C@H](O)C[C@@H]2S(C)(=O)=O | 0 |

**C13H18N4O2S (±4 kJ/mol)**

| isomer | enthalpy above the lowest of these (kJ/mol) |
| --- | --- |
| CC(C)C[C@H](C[C@H](O)c1ccncn1)c1nsnc1O | 0 |
| O=Cn1cncc1C(=O)NCN1CS[C@H]2CCC[C@@H]2C1 | 15 |
| C#C[C@H]1CCO[C@@H]1S[C@@H](CCCc1ncn[nH]1)C(N)=O | 167 |
| O=C(O[C@H]1CCCS[C@]23C[C@H]2CCC[C@H]13)n1cnnn1 | 193 |
| CC(=O)[C@H]1[C@H](CN)CO[C@@H]2c3nnccc3S[C@@H]2[C@@H]1N | 160 |
| O=S(=O)([C@H]1CC[C@H]2CNC[C@H]2C1)[C@H]1Cc2ncnnc21 | 283 |
| C=C(OC)[C@H]1CCCC[C@H]1/N=C(/C(C)=O)c1nnsn1 | 211 |

**C13H18N6 (±1.2 kJ/mol)**

| isomer | enthalpy above the lowest of these (kJ/mol) |
| --- | --- |
| C[C@H](c1ccnc2nnncc12)[C@@H]1CCCNCN1 | 0 |
| C[C@H](c1ccnc2nnncc12)[C@H]1CCCNCN1 | 1 |

**C9H12N2O2 (±2 kJ/mol)**

| isomer | enthalpy above the lowest of these (kJ/mol) |
| --- | --- |
| N[C@H](O)C(=O)NCc1ccccc1 | 2 |
| NCC(=O)NCOc1ccccc1 | 51 |
| NCNC(=O)OCc1ccccc1 | 6 |
| CC(=O)NCOCc1ccncc1 | 63 |
| N=C(COc1ccccc1)OCN | 114 |
| N=C(CCO)OCc1ccncc1 | 118 |
| N[C@H](C(=O)NCO)c1ccccc1 | 18 |
| N=C(Cc1ccncc1)OCCO | 116 |
| CNC(=O)[C@H](N)Oc1ccccc1 | 51 |
| NC(=O)COCc1ccc(N)cc1 | 35 |
| NCOC(=O)NCc1ccccc1 | 0 |
| C=CCNC(=O)[C@H](N)c1ccco1 | 150 |